**Bond lengths and angles (computed, isolated molecules, atoms numbered as in the SMILES, hydrogens last)**

CN(C)c1cc(/C=N/O)ccc1CC[C@H](F)C1CCNCC1:

bond: length (Å)
- C1-N2: 1.450
- N2-C3: 1.458
- N2-C4: 1.419
- C4:C5: 1.397
- C5:C6: 1.394
- C6-C7: 1.463
- C7=N8: 1.277
- N8-O9: 1.399
- C6:C10: 1.395
- C10:C11: 1.385
- C11:C12: 1.397
- C12-C13: 1.512
- C13-C14: 1.532
- C14-C15: 1.519
- C15-F16: 1.402
- C15-C17: 1.528
- C17-C18: 1.529
- C18-C19: 1.526
- C19-N20: 1.460
- N20-C21: 1.459
- C21-C22: 1.528
- C12:C4: 1.408
- C22-C17: 1.529

angle: value (degrees)
- C1-N2-C3: 110.7
- C1-N2-C4: 115.9
- C3-N2-C4: 113.5
- N2-C4-C5: 121.4
- N2-C4-C12: 119.1
- C5-C4-C12: 119.4
- C4-C5-C6: 121.6
- C5-C6-C7: 118.6
- C5-C6-C10: 119.0
- C7-C6-C10: 122.4
- C6-C7-N8: 121.1
- C7-N8-O9: 110.3
- C6-C10-C11: 119.4
- C10-C11-C12: 122.5

CN(C)c1cc(/C=N\O)ccc1CC[C@H](F)C1CCNCC1:

bond: length (Å)
- C1-N2: 1.458
- N2-C3: 1.452
- N2-C4: 1.428
- C4:C5: 1.390
- C5:C6: 1.402
- C6-C7: 1.466
- C7=N8: 1.282
- N8-O9: 1.398
- C6:C10: 1.398
- C10:C11: 1.390
- C11:C12: 1.391
- C12-C13: 1.503
- C13-C14: 1.530
- C14-C15: 1.515
- C15-F16: 1.402
- C15-C17: 1.520
- C17-C18: 1.528
- C18-C19: 1.528
- C19-N20: 1.458
- N20-C21: 1.459
- C21-C22: 1.526
- C12:C4: 1.405
- C22-C17: 1.527

angle: value (degrees)
- C1-N2-C3: 110.5
- C1-N2-C4: 112.3
- C3-N2-C4: 115.2
- N2-C4-C5: 122.2
- N2-C4-C12: 118.4
- C5-C4-C12: 119.3
- C4-C5-C6: 122.0
- C5-C6-C7: 115.6
- C5-C6-C10: 118.4
- C7-C6-C10: 126.0
- C6-C7-N8: 133.0
- C7-N8-O9: 113.4
- C6-C10-C11: 119.5
- C10-C11-C12: 122.4

C=CC[C@H](CCC#N)OC(C)=O:

bond: length (Å)
- C1=C2: 1.332
- C2-C3: 1.496
- C3-C4: 1.521
- C4-C5: 1.519
- C5-C6: 1.533
- C6-C7: 1.464
- C7#N8: 1.156
- C4-O9: 1.440
- O9-C10: 1.353
- C10-C11: 1.495
- C10=O12: 1.205

angle: value (degrees)
- C1-C2-C3: 124.0
- C2-C3-C4: 112.8
- C3-C4-C5: 111.4
- C3-C4-O9: 106.6
- C5-C4-O9: 110.1
- C4-C5-C6: 114.8
- C5-C6-C7: 113.0
- C6-C7-N8: 179.1
- C4-O9-C10: 117.2
- O9-C10-C11: 110.7
- O9-C10-O12: 123.5
- C11-C10-O12: 125.8

O=C(C[C@H]1COCCC[C@H]1O)[C@H]1CCO[C@H]2CCC[C@@H]2C1:

bond: length (Å)
- O1=C2: 1.213
- C2-C3: 1.518
- C3-C4: 1.526
- C4-C5: 1.548
- C5-O6: 1.421
- O6-C7: 1.421
- C7-C8: 1.518
- C8-C9: 1.526
- C9-C10: 1.542
- C10-O11: 1.423
- C2-C12: 1.520
- C12-C13: 1.532
- C13-C14: 1.525
- C14-O15: 1.417
- O15-C16: 1.407
- C16-C17: 1.523
- C17-C18: 1.545
- C18-C19: 1.542
- C19-C20: 1.527
- C20-C21: 1.521
- C10-C4: 1.533
- C21-C12: 1.544
- C20-C16: 1.530

angle: value (degrees)
- O1-C2-C3: 120.7
- O1-C2-C12: 122.8
- C3-C2-C12: 116.5
- C2-C3-C4: 112.9
- C3-C4-C5: 109.6
- C3-C4-C10: 110.6
- C5-C4-C10: 111.6
- C4-C5-O6: 114.2
- C5-O6-C7: 114.2
- O6-C7-C8: 112.9
- C7-C8-C9: 113.6
- C8-C9-C10: 115.9
- C9-C10-O11: 113.0
- C9-C10-C4: 112.8

COc1ccc([C@H]2C[N@]2SC)cc1:

bond: length (Å)
- C1-O2: 1.413
- O2-C3: 1.360
- C3:C4: 1.397
- C4:C5: 1.382
- C5:C6: 1.399
- C6-C7: 1.482
- C7-C8: 1.485
- C8-N9: 1.465
- N9-S10: 1.727
- S10-C11: 1.789
- C6:C12: 1.388
- C12:C13: 1.396
- C13:C3: 1.390
- N9-C7: 1.481

angle: value (degrees)
- C1-O2-C3: 116.7
- O2-C3-C4: 115.8
- O2-C3-C13: 124.5
- C4-C3-C13: 119.7
- C3-C4-C5: 120.2
- C4-C5-C6: 120.8
- C5-C6-C7: 121.4
- C5-C6-C12: 118.5
- C7-C6-C12: 120.1
- C6-C7-C8: 122.2
- C6-C7-N9: 116.8
- C8-C7-N9: 59.2
- C7-C8-N9: 60.3
- C8-N9-S10: 112.4

COc1ccc([C@H]2C[N@@]2SC)cc1:

bond: length (Å)
- C1-O2: 1.414
- O2-C3: 1.359
- C3:C4: 1.391
- C4:C5: 1.394
- C5:C6: 1.390
- C6-C7: 1.480
- C7-C8: 1.477
- C8-N9: 1.470
- N9-S10: 1.727
- S10-C11: 1.788
- C6:C12: 1.401
- C12:C13: 1.382
- C13:C3: 1.396
- N9-C7: 1.510

angle: value (degrees)
- C1-O2-C3: 116.9
- O2-C3-C4: 124.5
- O2-C3-C13: 115.8
- C4-C3-C13: 119.7
- C3-C4-C5: 119.7
- C4-C5-C6: 121.5
- C5-C6-C7: 124.1
- C5-C6-C12: 117.8
- C7-C6-C12: 118.0
- C6-C7-C8: 124.8
- C6-C7-N9: 122.8
- C8-C7-N9: 58.9
- C7-C8-N9: 61.6
- C8-N9-S10: 112.1